Reaction enthalpies from bond strengths, calculated (isolated molecules, 298.15 K, bond dissociation enthalpies in kcal/mol, from a machine-learned potential, ±0.5 kcal/mol)

CC(=O)OC(C)CF + [H][H] (hydrogen) -> F (hydrogen fluoride) + CC(=O)OC(C)C; broken F-C in CC(=O)OC(C)CF 112.7, H-H in [H][H] (hydrogen) 104.1; formed F-H in F (hydrogen fluoride) 136.3, C-H in CC(=O)OC(C)C 102.9; ΔH 216.8 - 239.2 = -22.4 kcal/mol

C#Cc1ccncc1N(C)C + C (methane) -> C#Cc1ccncc1C + CNC (dimethylamine); broken C-N in C#Cc1ccncc1N(C)C 95.2, C-H in C (methane) 104.7; formed C-C in C#Cc1ccncc1C 106.2, N-H in CNC (dimethylamine) 93.8; ΔH 199.9 - 200.0 = -0.1 kcal/mol

COC(=O)c1coc(Br)n1 + CCl (chloromethane) -> Cc1coc(Br)n1 + COC(=O)Cl; broken C-C in COC(=O)c1coc(Br)n1 112.0, C-Cl in CCl (chloromethane) 83.6; formed C-C in Cc1coc(Br)n1 112.4, C-Cl in COC(=O)Cl 86.0; ΔH 195.6 - 198.4 = -2.8 kcal/mol